Heats of reaction, calculated (gas phase, 298.15 K, ±0.04 eV)

reaction: reaction enthalpy (eV); ΔG (eV); log10 K
C#C (acetylene) + CCOC(=O)c1cccc(O)c1 -> C#CCOC(=O)c1cccc(O)c1 + C (methane): -0.099; -0.097; 1.6
C=CCOC(=O)c1cccc(O)c1 -> C#CCOC(=O)c1cccc(O)c1 + [H][H] (hydrogen): 1.865; 1.483; -25.1
C#CCOC(=O)c1ccc(Cl)c(O)c1 + Cl (hydrogen chloride) -> C#CCOC(=O)c1cccc(O)c1 + ClCl (chlorine): 1.302; 1.275; -21.5
C#CCOC(=O)c1cc(O)cc(Cl)c1 + Cl (hydrogen chloride) -> C#CCOC(=O)c1cccc(O)c1 + ClCl (chlorine): 1.241; 1.219; -20.6
C#CC(Cl)OC(=O)c1cccc(O)c1 + Cl (hydrogen chloride) -> C#CCOC(=O)c1cccc(O)c1 + ClCl (chlorine): 1.144; 1.107; -18.7
C#CCOC=O + Cc1cccc(O)c1 -> C#CCOC(=O)c1cccc(O)c1 + C (methane): -0.454; -0.317; 5.4
C#CCOC(=O)c1ccc([N+](=O)[O-])c(O)c1 + O (water) -> C#CCOC(=O)c1cccc(O)c1 + O[N+](=O)[O-] (nitric acid): 1.380; 1.298; -21.9
C#CCOC(=O)c1cc(O)ccc1[N+](=O)[O-] + O (water) -> C#CCOC(=O)c1cccc(O)c1 + O[N+](=O)[O-] (nitric acid): 1.022; 0.947; -16.0
C#CCOC(=O)c1cc(Cl)cc(OC(C)=O)c1 + Cl (hydrogen chloride) -> C#CCOC(=O)c1cccc(OC(C)=O)c1 + ClCl (chlorine): 1.227; 1.205; -20.4
C#CCO (hydroxymethylacetylene) + CC(=O)Oc1cccc(C(=O)O)c1 -> C#CCOC(=O)c1cccc(OC(C)=O)c1 + O (water): -0.143; -0.065; 1.1
C#CC(Cl)OC(=O)c1cccc(OC(C)=O)c1 + Cl (hydrogen chloride) -> C#CCOC(=O)c1cccc(OC(C)=O)c1 + ClCl (chlorine): 1.143; 1.105; -18.7
C#CCOC(=O)c1cccc(O)c1 + CC(=O)O (acetic acid) -> C#CCOC(=O)c1cccc(OC(C)=O)c1 + O (water): 0.112; 0.175; -3.0
C#CCOC(=O)c1cccc(OC(=O)CCl)c1 + Cl (hydrogen chloride) -> C#CCOC(=O)c1cccc(OC(C)=O)c1 + ClCl (chlorine): 0.978; 0.934; -15.8
C#CCOC(=O)c1cc(OC(C)=O)ccc1Cl + Cl (hydrogen chloride) -> C#CCOC(=O)c1cccc(OC(C)=O)c1 + ClCl (chlorine): 1.009; 0.987; -16.7
C#CCOC(=O)c1cccc(OC=O)c1 + CC (ethane) -> C#CCOC(=O)c1cccc(OC(C)=O)c1 + C (methane): -0.450; -0.432; 7.3
C#CCOC(=O)c1cc(OC(C)=O)ccc1[N+](=O)[O-] + O (water) -> C#CCOC(=O)c1cccc(OC(C)=O)c1 + O[N+](=O)[O-] (nitric acid): 0.987; 0.912; -15.4
C#CCOC(=O)c1ccc([N+](=O)[O-])c(OC)c1 + O (water) -> C#CCOC(=O)c1cccc(OC)c1 + O[N+](=O)[O-] (nitric acid): 1.031; 0.980; -16.6
C#CC(Cl)OC(=O)c1cccc(OC)c1 + Cl (hydrogen chloride) -> C#CCOC(=O)c1cccc(OC)c1 + ClCl (chlorine): 1.147; 1.110; -18.8
C#CCOC(=O)c1cc(OC)ccc1Cl + Cl (hydrogen chloride) -> C#CCOC(=O)c1cccc(OC)c1 + ClCl (chlorine): 1.017; 0.998; -16.9
C#CCOC(=O)c1cccc(OCCl)c1 + Cl (hydrogen chloride) -> C#CCOC(=O)c1cccc(OC)c1 + ClCl (chlorine): 1.283; 1.252; -21.2
C#CCOC(=O)c1ccc(Cl)c(OC)c1 + Cl (hydrogen chloride) -> C#CCOC(=O)c1cccc(OC)c1 + ClCl (chlorine): 1.197; 1.175; -19.9
C#C (acetylene) + CCOC(=O)c1cccc(OC)c1 -> C#CCOC(=O)c1cccc(OC)c1 + C (methane): -0.101; -0.099; 1.7
C#CCO (hydroxymethylacetylene) + COc1cccc(C(=O)O)c1 -> C#CCOC(=O)c1cccc(OC)c1 + O (water): -0.141; -0.069; 1.2
C=CCOC(=O)c1cccc(OC)c1 -> C#CCOC(=O)c1cccc(OC)c1 + [H][H] (hydrogen): 1.862; 1.468; -24.8
C#CCOC(=O)c1cc([N+](=O)[O-])cc(S(C)(=O)=O)c1 + O (water) -> C#CCOC(=O)c1cccc(S(C)(=O)=O)c1 + O[N+](=O)[O-] (nitric acid): 1.164; 1.100; -18.6
C#CCO (hydroxymethylacetylene) + CS(=O)(=O)c1cccc(C(=O)O)c1 -> C#CCOC(=O)c1cccc(S(C)(=O)=O)c1 + O (water): -0.146; -0.074; 1.2
C#CCOC(=O)c1ccc([N+](=O)[O-])c(S(C)(=O)=O)c1 + O (water) -> C#CCOC(=O)c1cccc(S(C)(=O)=O)c1 + O[N+](=O)[O-] (nitric acid): 0.945; 0.870; -14.7
C#CC(Cl)OC(=O)c1cccc(S(C)(=O)=O)c1 + Cl (hydrogen chloride) -> C#CCOC(=O)c1cccc(S(C)(=O)=O)c1 + ClCl (chlorine): 1.117; 1.076; -18.2
C#CCOC(=O)c1cccc(S(=O)(=O)CCl)c1 + Cl (hydrogen chloride) -> C#CCOC(=O)c1cccc(S(C)(=O)=O)c1 + ClCl (chlorine): 1.004; 0.968; -16.4
C#C (acetylene) + CCOC(=O)c1cccc(S(C)(=O)=O)c1 -> C#CCOC(=O)c1cccc(S(C)(=O)=O)c1 + C (methane): -0.082; -0.079; 1.3
C#CCOC(=O)c1ccc(Cl)c(S(C)(=O)=O)c1 + Cl (hydrogen chloride) -> C#CCOC(=O)c1cccc(S(C)(=O)=O)c1 + ClCl (chlorine): 1.090; 1.043; -17.6
C#CCOC(=O)c1cc(Cl)cc(S(C)(=O)=O)c1 + Cl (hydrogen chloride) -> C#CCOC(=O)c1cccc(S(C)(=O)=O)c1 + ClCl (chlorine): 1.203; 1.179; -19.9
C#CCOC(=O)c1cccc(SC)c1Cl + Cl (hydrogen chloride) -> C#CCOC(=O)c1cccc(SC)c1 + ClCl (chlorine): 0.925; 0.906; -15.3
C#CC(Cl)OC(=O)c1cccc(SC)c1 + Cl (hydrogen chloride) -> C#CCOC(=O)c1cccc(SC)c1 + ClCl (chlorine): 1.146; 1.107; -18.7
C#CCOC(=O)c1cccc(SCCl)c1 + Cl (hydrogen chloride) -> C#CCOC(=O)c1cccc(SC)c1 + ClCl (chlorine): 1.121; 1.092; -18.5
C#CCOC(=O)c1cccc(S(C)=O)c1 + O (water) -> C#CCOC(=O)c1cccc(SC)c1 + OO (hydrogen peroxide): 2.171; 2.107; -35.6
C#CCO (hydroxymethylacetylene) + CSc1cccc(C(=O)O)c1 -> C#CCOC(=O)c1cccc(SC)c1 + O (water): -0.141; -0.069; 1.2
C=CCOC(=O)c1cccc(SC)c1 -> C#CCOC(=O)c1cccc(SC)c1 + [H][H] (hydrogen): 1.864; 1.469; -24.8
C#CCOC(=O)c1cc(Cl)cc(SC)c1 + Cl (hydrogen chloride) -> C#CCOC(=O)c1cccc(SC)c1 + ClCl (chlorine): 1.237; 1.214; -20.5
C#CCOC=O + CSc1cccc(C)c1 -> C#CCOC(=O)c1cccc(SC)c1 + C (methane): -0.498; -0.343; 5.8
C#CCOC(=O)c1ccc(Cl)c([N+](=O)[O-])c1 + Cl (hydrogen chloride) -> C#CCOC(=O)c1cccc([N+](=O)[O-])c1 + ClCl (chlorine): 0.958; 0.936; -15.8
C#CCOC(=O)c1cc([N+](=O)[O-])cc([N+](=O)[O-])c1 + O (water) -> C#CCOC(=O)c1cccc([N+](=O)[O-])c1 + O[N+](=O)[O-] (nitric acid): 1.136; 1.070; -18.1
C#CCO (hydroxymethylacetylene) + O=C(O)c1cccc([N+](=O)[O-])c1 -> C#CCOC(=O)c1cccc([N+](=O)[O-])c1 + O (water): -0.146; -0.079; 1.3
C#CCOC(=O)c1cc([N+](=O)[O-])ccc1[N+](=O)[O-] + O (water) -> C#CCOC(=O)c1cccc([N+](=O)[O-])c1 + O[N+](=O)[O-] (nitric acid): 0.886; 0.810; -13.7
C#CCOC(=O)c1cc([N+](=O)[O-])ccc1Cl + Cl (hydrogen chloride) -> C#CCOC(=O)c1cccc([N+](=O)[O-])c1 + ClCl (chlorine): 1.008; 0.981; -16.6
C#CCOC(=O)c1cccc(N)c1 + 2 O (water) -> C#CCOC(=O)c1cccc([N+](=O)[O-])c1 + 3 [H][H] (hydrogen): 4.806; 4.665; -78.9
C#CC (propyne) + COC(=O)c1cccc([N+](=O)[O-])c1 -> C#CCOC(=O)c1cccc([N+](=O)[O-])c1 + C (methane): 0.004; 0.062; -1.0
C#CC(Cl)OC(=O)c1cccc([N+](=O)[O-])c1 + Cl (hydrogen chloride) -> C#CCOC(=O)c1cccc([N+](=O)[O-])c1 + ClCl (chlorine): 1.126; 1.085; -18.3
C#Cc1cccc(C(=O)O)c1 + OCBr -> C#Cc1cccc(C(=O)OCBr)c1 + O (water): -0.033; 0.048; -0.8
C#Cc1cccc(C(=O)OCCl)c1 + Br (hydrogen bromide) -> C#Cc1cccc(C(=O)OCBr)c1 + Cl (hydrogen chloride): -0.070; -0.063; 1.1
C#Cc1ccc([N+](=O)[O-])c(C(=O)OCBr)c1 + O (water) -> C#Cc1cccc(C(=O)OCBr)c1 + O[N+](=O)[O-] (nitric acid): 0.976; 0.910; -15.4
C#Cc1cc(C(=O)OCBr)cc([N+](=O)[O-])c1 + O (water) -> C#Cc1cccc(C(=O)OCBr)c1 + O[N+](=O)[O-] (nitric acid): 1.215; 1.148; -19.4
C#Cc1cc(C(=O)OCBr)ccc1Cl + Cl (hydrogen chloride) -> C#Cc1cccc(C(=O)OCBr)c1 + ClCl (chlorine): 1.212; 1.183; -20.0
C#Cc1cccc(C)c1 + O=COCBr -> C#Cc1cccc(C(=O)OCBr)c1 + C (methane): -0.514; -0.357; 6.0
C#C (acetylene) + Cc1cccc(C(=O)OCBr)c1 -> C#Cc1cccc(C(=O)OCBr)c1 + C (methane): -0.317; -0.285; 4.8
C#Cc1cccc(C(=O)OCN)c1 + Br (hydrogen bromide) -> C#Cc1cccc(C(=O)OCBr)c1 + N (ammonia): 0.176; 0.152; -2.6
C#Cc1cccc(C(=O)OCC#N)c1Cl + Cl (hydrogen chloride) -> C#Cc1cccc(C(=O)OCC#N)c1 + ClCl (chlorine): 0.977; 0.939; -15.9
C#Cc1cccc(C(=O)O)c1 + N#CCO -> C#Cc1cccc(C(=O)OCC#N)c1 + O (water): -0.100; -0.036; 0.6
C#Cc1cc(C(=O)OCC#N)ccc1[N+](=O)[O-] + O (water) -> C#Cc1cccc(C(=O)OCC#N)c1 + O[N+](=O)[O-] (nitric acid): 1.020; 0.958; -16.2
C#Cc1cccc(C(=O)OC(Cl)C#N)c1 + Cl (hydrogen chloride) -> C#Cc1cccc(C(=O)OCC#N)c1 + ClCl (chlorine): 1.049; 1.006; -17.0
C#Cc1cccc(C(=O)OCC)c1 + C#N (hydrogen cyanide) -> C#Cc1cccc(C(=O)OCC#N)c1 + C (methane): -0.090; -0.073; 1.2
C=Cc1cccc(C(=O)OCC#N)c1 -> C#Cc1cccc(C(=O)OCC#N)c1 + [H][H] (hydrogen): 1.798; 1.415; -23.9
C#Cc1cc(C(=O)OCC#N)cc([N+](=O)[O-])c1 + O (water) -> C#Cc1cccc(C(=O)OCC#N)c1 + O[N+](=O)[O-] (nitric acid): 1.197; 1.131; -19.1
C#Cc1cccc(C(=O)OC)c1 + CC#N (acetonitrile) -> C#Cc1cccc(C(=O)OCC#N)c1 + C (methane): 0.128; 0.184; -3.1